Calculated positions (Å), relaxed molecules. Atoms in the order of the SMILES, hydrogens last

{"atoms": ["C", "N", "C", "C", "N", "N", "O", "O", "C", "O", "O", "H", "H", "H", "H", "H", "H", "H", "H", "H"],
 "positions": [[-0.217, 1.157, 1.51], [0.146, -0.192, 1.101], [-0.751, -1.182, 1.679], [0.294, -0.359, -0.316], [-0.915, 0.021, -1.052], [-0.963, -0.397, -2.382], [-0.325, -1.391, -2.682], [-1.685, 0.25, -3.113], [1.486, 0.453, -0.815], [1.386, 1.48, -1.434], [2.647, -0.112, -0.48], [0.454, 1.884, 1.057], [-1.251, 1.419, 1.249], [-0.118, 1.231, 2.59], [-0.721, -1.089, 2.762], [-0.411, -2.18, 1.41], [-1.787, -1.058, 1.343], [0.483, -1.407, -0.529], [-1.099, 1.017, -1.072], [3.348, 0.457, -0.824]]}

Bonds of each atom but hydrogen, with their lengths:
C1: N2 1.456, H12 1.088, H13 1.098, H14 1.087
N2: C1 1.456, C3 1.456, C4 1.434
C3: N2 1.456, H15 1.087, H16 1.088, H17 1.096
C4: N2 1.434, N5 1.466, C9 1.526, H18 1.086
N5: C4 1.466, N6 1.395, H19 1.013
N6: N5 1.395, O7 1.219, O8 1.214
O7: N6 1.219
O8: N6 1.214
C9: C4 1.526, O10 1.203, O11 1.334
O10: C9 1.203
O11: C9 1.334, H20 0.966

Double bonds: N6=O7, C9=O10

SMILES: CN(C)[C@@H](N[N+](=O)[O-])C(=O)O

{"atoms": ["C", "C", "O", "C", "C", "C", "C", "C", "C", "F", "C", "C", "H", "H", "H", "H", "H", "H", "H", "H", "H"],
 "positions": [[1.211, 0.292, -3.734], [0.889, 0.415, -2.264], [0.837, 1.507, -1.729], [0.666, -0.879, -1.582], [0.214, -1.19, -0.346], [-0.237, -0.436, 0.822], [-0.756, -1.2, 1.879], [-1.229, -0.613, 3.043], [-1.173, 0.764, 3.144], [-1.627, 1.349, 4.263], [-0.663, 1.558, 2.133], [-0.195, 0.958, 0.973], [1.326, 1.281, -4.167], [2.13, -0.279, -3.865], [0.417, -0.251, -4.248], [0.884, -1.732, -2.214], [0.149, -2.26, -0.176], [-0.791, -2.277, 1.782], [-1.63, -1.2, 3.855], [-0.633, 2.63, 2.26], [0.21, 1.562, 0.178]]}

Bonds of each atom but hydrogen, with their lengths:
C1: C2 1.510, H13 1.086, H14 1.090, H15 1.091
C2: C1 1.510, O3 1.217, C4 1.480
O3: C2 1.217
C4: C2 1.480, C5 1.352, H16 1.084
C5: C4 1.352, C6 1.462, H17 1.085
C6: C5 1.462, C7 1.404, C12 1.403
C7: C6 1.404, C8 1.387, H18 1.082
C8: C7 1.387, C9 1.382, H19 1.079
C9: C8 1.382, F10 1.342, C11 1.383
F10: C9 1.342
C11: C9 1.383, C12 1.387, H20 1.080
C12: C6 1.403, C11 1.387, H21 1.077

Double bonds: C2=O3, C4=C5
Aromatic bonds: C6:C7, C6:C12, C7:C8, C8:C9, C9:C11, C11:C12

SMILES: CC(=O)/C=C\c1ccc(F)cc1

{"atoms": ["F", "C", "C", "C", "C", "C", "C", "C", "O", "C", "C", "C", "C", "C", "C", "C", "C", "H", "H", "H", "H", "H", "H", "H", "H", "H", "H", "H"],
 "positions": [[-2.712, -1.934, 5.196], [-2.107, -1.849, 4.003], [-1.995, -2.991, 3.23], [-1.366, -2.896, 1.997], [-0.854, -1.674, 1.549], [-0.196, -1.581, 0.283], [0.37, -1.487, -0.78], [1.057, -1.36, -2.066], [0.568, -0.292, -2.858], [0.867, 0.979, -2.458], [1.595, 1.297, -1.317], [1.849, 2.637, -1.024], [1.384, 3.649, -1.849], [0.652, 3.317, -2.988], [0.393, 1.991, -3.293], [-0.987, -0.539, 2.357], [-1.617, -0.622, 3.59], [-2.392, -3.925, 3.593], [-1.266, -3.772, 1.372], [0.888, -2.254, -2.662], [2.133, -1.253, -1.911], [1.95, 0.531, -0.645], [2.415, 2.88, -0.134], [1.587, 4.684, -1.611], [0.283, 4.094, -3.641], [-0.172, 1.715, -4.172], [-0.596, 0.406, 2.01], [-1.731, 0.242, 4.228]]}

Bonds of each atom but hydrogen, with their lengths:
F1: C2 1.340
C2: F1 1.340, C3 1.384, C17 1.384
C3: C2 1.384, C4 1.387, H18 1.078
C4: C3 1.387, C5 1.399, H19 1.081
C5: C4 1.399, C6 1.430, C16 1.400
C6: C5 1.430, C7 1.208
C7: C6 1.208, C8 1.464
C8: C7 1.464, O9 1.417, H20 1.088, H21 1.092
O9: C8 1.417, C10 1.366
C10: O9 1.366, C11 1.390, C15 1.395
C11: C10 1.390, C12 1.395, H22 1.079
C12: C11 1.395, C13 1.386, H23 1.082
C13: C12 1.386, C14 1.394, H24 1.081
C14: C13 1.394, C15 1.385, H25 1.080
C15: C10 1.395, C14 1.385, H26 1.081
C16: C5 1.400, C17 1.387, H27 1.080
C17: C2 1.384, C16 1.387, H28 1.080

Triple bond: C6#C7
Aromatic bonds: C2:C3, C2:C17, C3:C4, C4:C5, C5:C16, C10:C11, C10:C15, C11:C12, C12:C13, C13:C14, C14:C15, C16:C17

SMILES: Fc1ccc(C#CCOc2ccccc2)cc1

{"atoms": ["C", "O", "C", "C", "C", "C", "C", "C", "C", "O", "O", "H", "H", "H", "H", "H", "H", "H", "H", "H", "H", "H", "H"],
 "positions": [[2.137, 1.69, -0.789], [1.121, 0.714, -0.945], [-0.073, 1.21, -1.353], [-1.163, 0.443, -1.418], [-1.179, -1.002, -1.079], [-2.271, -1.542, -0.195], [-0.858, -1.499, 0.31], [-0.498, -0.544, 1.412], [0.982, -0.492, 1.674], [1.775, -1.369, 1.459], [1.341, 0.672, 2.266], [3.033, 1.158, -0.488], [2.324, 2.211, -1.729], [1.866, 2.412, -0.016], [-0.087, 2.26, -1.624], [-2.072, 0.912, -1.772], [-0.852, -1.66, -1.875], [-2.96, -0.816, 0.216], [-2.709, -2.501, -0.432], [-0.329, -2.44, 0.352], [-0.957, -0.858, 2.354], [-0.859, 0.461, 1.206], [2.282, 0.583, 2.467]]}

Bonds of each atom but hydrogen, with their lengths:
C1: O2 1.417, H12 1.085, H13 1.091, H14 1.092
O2: C1 1.417, C3 1.356
C3: O2 1.356, C4 1.334, H15 1.084
C4: C3 1.334, C5 1.484, H16 1.082
C5: C4 1.484, C6 1.505, C7 1.510, H17 1.083
C6: C5 1.505, C7 1.501, H18 1.082, H19 1.081
C7: C5 1.510, C6 1.501, C8 1.502, H20 1.080
C8: C7 1.502, C9 1.504, H21 1.094, H22 1.088
C9: C8 1.504, O10 1.202, O11 1.354
O10: C9 1.202
O11: C9 1.354, H23 0.966

Double bonds: C3=C4, C9=O10

SMILES: CO/C=C\[C@@H]1C[C@@H]1CC(=O)O

{"atoms": ["C", "C", "O", "N", "C", "O", "C", "O", "C", "O", "H", "H", "H", "H", "H"],
 "positions": [[-2.209, 0.56, -0.949], [-0.94, -0.025, -0.404], [-0.896, -0.996, 0.32], [0.215, 0.631, -0.795], [1.492, 0.272, -0.399], [2.469, 0.875, -0.763], [1.622, -0.946, 0.522], [2.119, -1.973, 0.141], [1.251, -0.717, 1.976], [1.016, 0.387, 2.391], [-3.05, -0.01, -0.569], [-2.303, 1.602, -0.646], [-2.201, 0.521, -2.037], [0.161, 1.444, -1.39], [1.253, -1.623, 2.601]]}

Bonds of each atom but hydrogen, with their lengths:
C1: C2 1.500, H11 1.085, H12 1.089, H13 1.089
C2: C1 1.500, O3 1.212, N4 1.385
O3: C2 1.212
N4: C2 1.385, C5 1.384, H14 1.009
C5: N4 1.384, O6 1.204, C7 1.533
O6: C5 1.204
C7: C5 1.533, O8 1.203, C9 1.518
O8: C7 1.203
C9: C7 1.518, O10 1.203, H15 1.101
O10: C9 1.203

Double bonds: C2=O3, C5=O6, C7=O8, C9=O10

SMILES: CC(=O)NC(=O)C(=O)C=O

{"atoms": ["C", "C", "C", "C", "O", "O", "H", "H", "H", "H", "H", "H"],
 "positions": [[-2.373, 0.14, 0.44], [-1.01, 0.02, -0.067], [0.112, -0.077, -0.501], [1.485, -0.184, -0.996], [2.379, -0.692, -0.017], [2.478, 0.315, 1.012], [-2.825, -0.84, 0.572], [-2.985, 0.709, -0.256], [-2.382, 0.656, 1.399], [1.549, -0.908, -1.807], [1.841, 0.784, -1.35], [1.731, 0.076, 1.575]]}

Bonds of each atom but hydrogen, with their lengths:
C1: C2 1.459, H7 1.087, H8 1.088, H9 1.089
C2: C1 1.459, C3 1.207
C3: C2 1.207, C4 1.463
C4: C3 1.463, O5 1.420, H10 1.089, H11 1.090
O5: C4 1.420, O6 1.443
O6: O5 1.443, H12 0.965

Triple bond: C2#C3

SMILES: CC#CCOO

{"atoms": ["C", "N", "C", "C", "O", "O", "C", "H", "H", "H", "H", "H", "H", "H", "H", "H"],
 "positions": [[-0.559, 1.531, 1.749], [-0.467, 1.348, 0.309], [-0.075, 0.228, -0.124], [0.023, 0.027, -1.616], [-0.374, 1.183, -2.292], [0.255, -0.783, 0.714], [0.69, -2.019, 0.155], [-0.92, 2.534, 1.953], [0.413, 1.399, 2.225], [-1.245, 0.81, 2.194], [-0.607, -0.818, -1.911], [1.054, -0.23, -1.879], [-0.597, 1.814, -1.589], [-0.089, -2.473, -0.455], [1.596, -1.89, -0.435], [0.903, -2.662, 1.001]]}

Bonds of each atom but hydrogen, with their lengths:
C1: N2 1.454, H8 1.085, H9 1.090, H10 1.090
N2: C1 1.454, C3 1.263
C3: N2 1.263, C4 1.509, O6 1.354
C4: C3 1.509, O5 1.397, H11 1.095, H12 1.095
O5: C4 1.397, H13 0.971
O6: C3 1.354, C7 1.425
C7: O6 1.425, H14 1.089, H15 1.089, H16 1.084

Double bond: N2=C3

SMILES: C/N=C(/CO)OC

{"atoms": ["N", "C", "C", "O", "C", "C", "C", "C", "C", "C", "H", "H", "H", "H", "H", "H", "H", "H", "H"],
 "positions": [[-3.523, -0.701, 1.491], [-2.482, -0.534, 2.194], [-1.093, -0.258, 1.691], [-1.122, -0.208, 0.285], [0.057, 0.027, -0.361], [1.275, 0.227, 0.279], [2.417, 0.459, -0.489], [2.35, 0.493, -1.872], [1.122, 0.292, -2.501], [-0.019, 0.06, -1.754], [-3.28, -0.62, 0.503], [-2.569, -0.59, 3.278], [-0.42, -1.048, 2.04], [-0.741, 0.691, 2.11], [1.352, 0.207, 1.355], [3.362, 0.614, 0.012], [3.24, 0.674, -2.457], [1.055, 0.316, -3.58], [-0.979, -0.098, -2.225]]}

Bonds of each atom but hydrogen, with their lengths:
N1: C2 1.267, H11 1.021
C2: N1 1.267, C3 1.503, H12 1.089
C3: C2 1.503, O4 1.407, H13 1.095, H14 1.095
O4: C3 1.407, C5 1.365
C5: O4 1.365, C6 1.390, C10 1.395
C6: C5 1.390, C7 1.396, H15 1.079
C7: C6 1.396, C8 1.385, H16 1.081
C8: C7 1.385, C9 1.394, H17 1.080
C9: C8 1.394, C10 1.383, H18 1.081
C10: C5 1.395, C9 1.383, H19 1.081

Double bond: N1=C2
Aromatic bonds: C5:C6, C5:C10, C6:C7, C7:C8, C8:C9, C9:C10

SMILES: N=CCOc1ccccc1